Conformers, computed (gas phase, atoms numbered as in the SMILES, hydrogens last, machine-learned potential, ±0.004 eV)

CS(=O)(=O)[C@H]1CCCC[C@@H]1O

| conformer | shape | energy above the lowest (eV) |
| --- | --- | --- |
| 1 | C1-S2-C5-C6 71°; C9-C10-O11-H25 -175°; S2 on C5 equatorial; O11 on C10 equatorial; hydrogen bond O11-H···O4 1.94 Å | 0.000 |
| 2 | C1-S2-C5-C6 -60°; C9-C10-O11-H25 -164°; S2 on C5 equatorial; O11 on C10 equatorial; hydrogen bond O11-H···O3 1.91 Å | 0.005 |
| 3 | C1-S2-C5-C6 163°; C9-C10-O11-H25 60°; S2 on C5 equatorial; O11 on C10 equatorial | 0.053 |

CS(=O)(=O)[C@H]1CCCC[C@@H]1S(C)(=O)=O

| conformer | shape | energy above the lowest (eV) |
| --- | --- | --- |
| 1 | C1-S2-C5-C6 71°; C9-C10-S11-C12 71°; S2 on C5 axial; S11 on C10 axial | 0.000 |
| 2 | C1-S2-C5-C6 58°; C9-C10-S11-C12 154°; S2 on C5 axial; S11 on C10 axial | 0.005 |
| 3 | C1-S2-C5-C6 124°; C9-C10-S11-C12 124°; S2 on C5 equatorial; S11 on C10 equatorial | 0.037 |
| 4 | C1-S2-C5-C6 58°; C9-C10-S11-C12 159° | 0.063 |
| 5 | C1-S2-C5-C6 162°; C9-C10-S11-C12 -63° | 0.110 |